**Isomers of C6H12FNO2S, computed (isolated molecules, 298.15 K, from a machine-learned potential, ±0.02 eV)**

isomer: enthalpy above the lowest of these (eV)
CS(=O)(=O)[C@@H]1CCCN[C@@H]1F: 0.162
CN(C[S@@](C)=O)C(=O)CCF: 0.626
CS(=O)(=O)N1CCC(F)CC1: 0.000